Enthalpies of isomers, computed (gas phase, 298.15 K):

C8H11NO2 (±0.009 eV):

{"isomer": "C=CCC(=O)O/N=C\\C(=C)C", "relative_enthalpy_ev": 0.168}
{"isomer": "C=CCC(=O)O/N=C/C(=C)C", "relative_enthalpy_ev": 0.000}

C14H27NO3 (±0.012 eV):

{"isomer": "CO[C@]12[C@H](CCC[C@H](N)C1(O)O)C[C@@H]2C(C)(C)C", "relative_enthalpy_ev": 0.090}
{"isomer": "CO[C@]12[C@H](CCC[C@@H](N)C1(O)O)C[C@@H]2C(C)(C)C", "relative_enthalpy_ev": 0.074}
{"isomer": "CO[C@]12[C@H](CCC[C@@H](N)C1(O)O)C[C@H]2C(C)(C)C", "relative_enthalpy_ev": 0.057}
{"isomer": "CO[C@]12[C@H](CCC[C@H](N)C1(O)O)C[C@H]2C(C)(C)C", "relative_enthalpy_ev": 0.000}

C14H21F3O2S (±0.04 eV):

{"isomer": "C#C[C@H]1C[C@](CC)(OC(F)(F)F)[C@@H](CC)C[C@@H](O)CS1", "relative_enthalpy_ev": 0.747}
{"isomer": "C=C[C@H]1COCS[C@H]2CCCCC[C@H](OC(F)(F)F)[C@@H]12", "relative_enthalpy_ev": 0.000}

C8H12O2 (±0.02 eV):

{"isomer": "C=CCCC(=O)/C=C(/C)O", "relative_enthalpy_ev": 0.137}
{"isomer": "C=C(C)CC(=O)/C=C(/C)O", "relative_enthalpy_ev": 0.000}